Computed bond dissociation enthalpy by substituent (isolated molecules, 298.15 K, from a machine-learned potential, ±0.5 kcal/mol)

| substituent | molecule | product | bond dissociation enthalpy (kcal/mol) |
| --- | --- | --- | --- |
| ethyl | CCc1ccc(C(C)(C)C)o1 | CCc1[c]cc(C(C)(C)C)o1 + [H] | 119.5 |
| methyl | Cc1ccc(C(C)(C)C)o1 | Cc1[c]cc(C(C)(C)C)o1 + [H] | 119.6 |
| vinyl | C=Cc1ccc(C(C)(C)C)o1 | C=Cc1[c]cc(C(C)(C)C)o1 + [H] | 119.7 |
| hydroxymethyl | CC(C)(C)c1ccc(CO)o1 | CC(C)(C)c1c[c]c(CO)o1 + [H] | 119.8 |
| carboxy | CC(C)(C)c1ccc(C(=O)O)o1 | CC(C)(C)c1c[c]c(C(=O)O)o1 + [H] | 120.5 |